Reaction enthalpies from bond strengths, computed (isolated molecules, 298.15 K, bond dissociation enthalpies in kJ/mol, from a machine-learned potential, ±2 kJ/mol):

NCC=CCC(N)=O + hydrogen sulfide, S -> NC(=O)CC=CS + methylamine, CN; broken C-C in NCC=CCC(N)=O 401, S-H in hydrogen sulfide, S 380; formed C-S in NC(=O)CC=CS 367, C-H in methylamine, CN 388; ΔH 781 - 755 = 26 kJ/mol

NCC=CCCc1ccccc1 + chlorine, ClCl -> NCC=CCl + ClCCc1ccccc1; broken C-C in NCC=CCCc1ccccc1 427, Cl-Cl in chlorine, ClCl 242; formed C-Cl in NCC=CCl 398, C-Cl in ClCCc1ccccc1 358; ΔH 669 - 756 = -87 kJ/mol